**Calculated effects of one substituent (isolated molecules, 298.15 K, ±3 kJ/mol)**

**Deprotonation enthalpy**

substituent: molecule | product | deprotonation enthalpy (kJ/mol)
cyano: CS(=O)(=O)CC(O)CC#N | CS(=O)(=O)[CH-]C(O)CC#N | 1474.4
benzyl: CS(=O)(=O)CC(O)CCc1ccccc1 | CS(=O)(=O)[CH-]C(O)CCc1ccccc1 | 1499.0
tert-butyl: CC(C)(C)CC(O)CS(C)(=O)=O | CC(C)(C)CC(O)[CH-]S(C)(=O)=O | 1503.4
H: CC(O)CS(C)(=O)=O | CC(O)[CH-]S(C)(=O)=O | 1509.9
methoxy: COCC(O)CS(C)(=O)=O | COCC(O)[CH-]S(C)(=O)=O | 1513.8

**Hydrogenation of the C=O bond with [H][H]**

substituent: molecule | product | reaction enthalpy (kJ/mol)
carboxy: CC(=O)NCC(=O)CC(=O)O | CC(=O)NCC(O)CC(=O)O | -87.7
methoxycarbonyl: COC(=O)CC(=O)CNC(C)=O | COC(=O)CC(O)CNC(C)=O | -81.0
hydroxy: CC(=O)NCC(=O)CO | CC(=O)NCC(O)CO | -78.1
phosphono: CC(=O)NCC(=O)CP(=O)(O)O | CC(=O)NCC(O)CP(=O)(O)O | -74.9
vinyl: C=CCC(=O)CNC(C)=O | C=CCC(O)CNC(C)=O | -68.4